Reaction enthalpies from bond strengths (calculated, gas phase, 298.15 K, bond dissociation enthalpies in kJ/mol, from a machine-learned potential, ±3 kJ/mol):

CC(=O)c1ccc2nc(C#N)[nH]c2c1 + CCl (chloromethane) -> CC(C)=O (acetone) + N#Cc1nc2ccc(Cl)cc2[nH]1: ΔH 5.7 kJ/mol
  broken: C-C in CC(=O)c1ccc2nc(C#N)[nH]c2c1 412.3, C-Cl in CCl (chloromethane) 349.7
  formed: C-C in CC(C)=O (acetone) 352.2, C-Cl in N#Cc1nc2ccc(Cl)cc2[nH]1 404.1

CC(C)(C)c1cc2ccc(C(N)=O)cc2o1 + S (hydrogen sulfide) -> NC(=O)c1ccc2cc(S)oc2c1 + CC(C)C (isobutane): ΔH 42.5 kJ/mol
  broken: C-C in CC(C)(C)c1cc2ccc(C(N)=O)cc2o1 462.7, S-H in S (hydrogen sulfide) 380.5
  formed: C-S in NC(=O)c1ccc2cc(S)oc2c1 395.8, C-H in CC(C)C (isobutane) 404.9

CC(C)CC(=O)CCl + ClCl (chlorine) -> CC(C)(Cl)CC(=O)CCl + Cl (hydrogen chloride): ΔH -133.7 kJ/mol
  broken: C-H in CC(C)CC(=O)CCl 405.0, Cl-Cl in ClCl (chlorine) 242.0
  formed: C-Cl in CC(C)(Cl)CC(=O)CCl 349.6, H-Cl in Cl (hydrogen chloride) 431.1